Bond strengths of CC(=O)c1nc(O)[nH]c1C(=O)CS(C)(=O)=O (computed, isolated molecules, 298.15 K, ±0.6 kcal/mol):

| bond | radicals formed | bond dissociation enthalpy (kcal/mol) |
| --- | --- | --- |
| C-C | [CH3] (methyl radical) + CS(=O)(=O)CC(=O)c1[nH]c(O)nc1[C]=O | 89.5 |
| C-C | C[C]=O (acetyl radical) + CS(=O)(=O)CC(=O)c1[c]nc(O)[nH]1 | 103.3 |
| C-O | CC(=O)c1n[c][nH]c1C(=O)CS(C)(=O)=O + [OH] (hydroxyl radical) | 121.1 |
| C-C | CC(=O)c1[c][nH]c(O)n1 + CS(=O)(=O)C[C]=O | 113.5 |
| C-C | CC(=O)c1nc(O)[nH]c1[C]=O + [CH2]S(C)(=O)=O | 90.3 |
| C-S | [CH2]C(=O)c1[nH]c(O)nc1C(C)=O + C[S](=O)=O | 64.1 |
| C-S | CC(=O)c1nc(O)[nH]c1C(=O)C[S](=O)=O + [CH3] (methyl radical) | 73.2 |
| C-H | [CH2]C(=O)c1nc(O)[nH]c1C(=O)CS(C)(=O)=O + [H] (hydrogen atom) | 96.1 |
| O-H | CC(=O)c1nc([O])[nH]c1C(=O)CS(C)(=O)=O + [H] (hydrogen atom) | 81.5 |
| N-H | CC(=O)C1=C(C(=O)CS(C)(=O)=O)[N]C(O)=N1 + [H] (hydrogen atom) | 94.6 |
| C-H | CC(=O)c1nc(O)[nH]c1C(=O)[CH]S(C)(=O)=O + [H] (hydrogen atom) | 100.0 |
| C-H | [CH2]S(=O)(=O)CC(=O)c1[nH]c(O)nc1C(C)=O + [H] (hydrogen atom) | 104.5 |